**Geometry (calculated, isolated molecules, Å, at the energy minimum)**

**CN(C)[C@H]1C(=O)OC[C@@H]1Cc1ccccc1, C13H17NO2**

Rotational constants (GHz): 0.883, 0.366, 0.319

33
CN(C)[C@H]1C(=O)OC[C@@H]1Cc1ccccc1
H 2.007 2.984 -1.267
H -1.204 1.216 1.776
C 0.007 -1.783 -2.743
H -1.207 -0.830 3.027
C -1.755 -0.015 0.120
H -2.702 -0.316 0.575
N 0.758 1.994 0.072
H -0.243 0.254 -2.103
C -0.456 -0.716 2.250
H 0.615 -1.519 -3.598
H -0.277 -1.679 1.770
C -0.778 0.370 1.233
H 0.570 4.052 0.273
H 1.324 3.279 1.681
H 0.984 -0.052 0.110
O 0.764 -0.286 2.888
H 2.890 2.133 0.018
O 2.468 1.075 2.378
H -2.193 -2.704 0.289
H 2.129 1.223 -1.303
C -1.264 -1.102 -0.796
C -1.089 -3.444 -1.395
C 1.428 0.569 2.071
C 2.022 2.088 -0.649
C -0.475 -0.785 -1.904
H 0.072 -3.892 -3.144
H -0.422 3.126 1.389
H -1.950 0.885 -0.464
C 0.629 0.741 0.778
C -1.567 -2.442 -0.556
C -0.298 -3.116 -2.490
C 0.554 3.169 0.909
H -1.339 -4.477 -1.197

**CN(C)[C@H]1C(=O)OC[C@H]1P(C)C, C8H16NO2P**

Rotational constants (GHz): 1.231, 0.648, 0.508

28
CN(C)[C@H]1C(=O)OC[C@H]1P(C)C
H 2.268 0.832 -3.328
H -1.376 1.098 0.759
H -2.947 -2.002 0.651
H -0.660 1.844 -2.250
H 0.611 1.843 -0.081
H 2.601 1.190 0.970
C -0.588 0.355 0.864
H -0.828 -2.984 0.549
C -0.079 0.396 2.310
C -0.648 0.764 -2.412
H 1.908 2.103 -2.144
H -3.134 -0.245 0.686
H -0.612 0.570 -3.483
H -1.561 0.324 -2.014
C 0.650 0.759 0.058
H -2.556 -1.098 2.130
O 1.274 0.434 2.330
H -0.246 -2.158 2.005
C 1.816 0.440 0.999
C 2.132 1.042 -2.268
O -0.732 0.349 3.312
H 3.073 0.817 -1.765
C -0.353 -2.075 0.915
P 0.793 -0.035 -1.607
H 2.254 -0.541 0.808
C -2.522 -1.076 1.035
N -1.168 -0.936 0.512
H 0.631 -2.012 0.458

**CN(C)[C@H]1CCOC1=O, C6H11NO2**

Rotational constants (GHz): 2.699, 1.373, 1.130

20
CN(C)[C@H]1CCOC1=O
N -0.747 -0.911 0.225
C 1.150 1.753 -1.467
H 0.997 -0.931 -0.867
H 0.928 2.783 -1.729
C -1.549 -0.100 1.131
H 0.333 -1.930 1.763
H 0.261 -2.741 0.184
C -0.064 0.836 -1.450
H -1.172 -2.692 1.210
H -0.272 0.391 -2.419
C 1.236 0.637 0.531
C -0.298 -2.128 0.890
H -0.991 0.227 2.017
H 1.936 1.377 -2.122
H -0.946 1.385 -1.122
O 1.650 1.753 -0.115
C 0.339 -0.191 -0.400
O 1.545 0.398 1.663
H -1.935 0.777 0.616
H -2.401 -0.692 1.459

**CN(C)[C@H]1COC(=O)[C@H]1C(=O)O, C7H11NO4**

Rotational constants (GHz): 1.312, 0.862, 0.650

23
CN(C)[C@H]1COC(=O)[C@H]1C(=O)O
C -0.232 -0.551 -0.292
H -2.849 -0.280 0.177
C 1.782 -1.073 -1.457
O 2.294 0.748 1.555
H -2.699 1.329 0.909
C -2.243 0.639 0.203
H 2.407 2.273 -0.144
C 1.277 -0.714 -0.063
H -1.163 -0.431 -2.283
O 0.849 -0.743 -2.377
N -0.870 0.380 0.613
O 2.009 1.489 -0.543
H -1.401 -1.103 2.042
H -0.158 0.975 -1.833
H -2.268 1.100 -0.782
H -0.688 -1.553 -0.223
H 1.536 -1.500 0.638
H 0.160 -0.288 2.318
H -1.345 0.570 2.633
C -0.861 -0.147 1.973
O 2.824 -1.581 -1.738
C -0.273 -0.105 -1.755
C 1.914 0.566 0.431

**CN(C)[C@H]1COC(=O)[C@@H]1C(=O)O, C7H11NO4**

Rotational constants (GHz): 1.326, 0.836, 0.557

23
CN(C)[C@H]1COC(=O)[C@@H]1C(=O)O
H -0.739 -0.644 1.470
H 0.710 2.180 -1.742
O 1.935 -1.613 0.678
H -1.246 -3.219 0.991
H 2.572 -0.206 -0.656
O -2.050 -1.259 -1.127
C -1.513 -1.750 -0.174
C -1.385 1.613 -0.194
C 0.839 2.293 -0.655
C -0.344 -1.076 0.545
C 1.864 -0.268 0.164
H 1.893 2.166 -0.417
C 0.405 -0.014 -0.248
O 0.524 -3.153 1.460
H 0.271 -0.213 -1.321
H 0.554 3.306 -0.380
O -1.923 -2.898 0.364
H 2.152 0.412 0.964
H -1.605 2.638 0.098
N 0.021 1.348 0.093
H -2.027 0.951 0.380
H -1.628 1.481 -1.255
C 0.719 -2.076 0.957

**CN(C)[C@H]1COC(=O)[C@@H]1C(F)(F)F, C7H10F3NO2**

Rotational constants (GHz): 1.063, 0.731, 0.569

23
CN(C)[C@H]1COC(=O)[C@@H]1C(F)(F)F
H -1.833 -1.514 -0.903
F 1.965 2.197 -1.726
F 1.496 0.284 -2.604
H -1.765 -0.509 2.508
H -2.286 -0.186 0.856
O -1.598 0.392 -1.626
H 0.662 1.371 0.349
C -0.780 1.392 -1.239
C -1.440 -0.135 1.539
H -1.162 0.922 1.664
C 0.771 -0.928 1.991
C 1.670 0.934 -1.442
H 0.434 -1.274 2.966
C -1.041 -0.894 -1.312
H -0.663 -1.334 -2.232
C 0.454 0.806 -0.558
H 1.194 0.079 2.119
C 0.080 -0.666 -0.293
H 0.921 -1.321 -0.513
O -1.038 2.546 -1.401
F 2.743 0.394 -0.847
N -0.346 -0.966 1.063
H 1.562 -1.589 1.642